## Computed conformers (isolated molecules, atoms numbered as in the SMILES, hydrogens last, ±0.1 kcal/mol)

### CC(C)(C)[C@H]1CN(C#N)CCO1

{"conformer": "1", "shape": "C1-C2-C5-C6 -64°", "relative_energy_kcal_per_mol": 0.00}
{"conformer": "2", "shape": "C1-C2-C5-C6 60°", "relative_energy_kcal_per_mol": 0.25}
{"conformer": "3", "shape": "C1-C2-C5-C6 62°", "relative_energy_kcal_per_mol": 6.27}

### Cc1ccc([C@H]2COC(=O)[C@H]2C(C)C)cc1

{"conformer": "1", "shape": "C4-C5-C6-C7 -63°; C9-C11-C12-C13 173°", "relative_energy_kcal_per_mol": 0.00}
{"conformer": "2", "shape": "C4-C5-C6-C7 139°; C9-C11-C12-C13 59°", "relative_energy_kcal_per_mol": 1.14}
{"conformer": "3", "shape": "C4-C5-C6-C7 -31°; C9-C11-C12-C13 44°", "relative_energy_kcal_per_mol": 1.25}
{"conformer": "4", "shape": "C4-C5-C6-C7 0°; C9-C11-C12-C13 54°", "relative_energy_kcal_per_mol": 1.64}

### C=C(C#N)/C=C/C(C)(C)C

{"conformer": "1", "shape": "C1-C2-C5-C6 -180°; C5-C6-C7-C8 0°", "relative_energy_kcal_per_mol": 0.00}
{"conformer": "2", "shape": "C1-C2-C5-C6 -36°; C5-C6-C7-C8 -122°", "relative_energy_kcal_per_mol": 3.28}

### C=C(C#N)/C=C\C(C)(C)C

{"conformer": "1", "shape": "C1-C2-C5-C6 139°; C5-C6-C7-C8 -34°", "relative_energy_kcal_per_mol": 0.00}
{"conformer": "2", "shape": "C1-C2-C5-C6 -67°; C5-C6-C7-C8 -21°", "relative_energy_kcal_per_mol": 0.52}